# Vibrations (computed, isolated molecules, harmonic)

## CO[C@](O)(CC1CCC1)[S@](C)=O, C8H16O3S

Vibrational wavenumbers, cm⁻¹: 38, 60, 81, 94, 140, 160, 170, 179, 208, 249, 263, 286, 317, 335, 373, 414, 433, 444, 616, 636, 651, 713, 733, 769, 801, 860, 894, 914, 938, 945, 962, 966, 987, 1017, 1069, 1085, 1101, 1136, 1177, 1187, 1202, 1218, 1230, 1256, 1260, 1266, 1273, 1290, 1306, 1337, 1345, 1398, 1444, 1454, 1465, 1474, 1479, 1482, 1490, 1502, 1517, 1535, 3030, 3044, 3048, 3055, 3060, 3068, 3072, 3089, 3112, 3120, 3123, 3134, 3153, 3154, 3180, 3540
Zero-point energy: 149.5 kcal/mol
Entropy at 298.15 K (vibrations below 60 cm^-1 counted as 60): 488.2 J/(mol K)
Rotational constants (GHz): 1.601, 0.466, 0.441

## N#CC[C@H]1CCN(/C=N/O)[C@]1(Cl)C(N)=O, C8H11ClN4O2

Vibrational wavenumbers, cm⁻¹: 36, 54, 58, 75, 94, 114, 162, 174, 188, 220, 236, 284, 309, 316, 341, 361, 370, 411, 430, 436, 467, 504, 515, 570, 634, 661, 699, 772, 818, 864, 935, 940, 946, 962, 1003, 1012, 1028, 1088, 1117, 1123, 1158, 1216, 1246, 1250, 1273, 1295, 1302, 1347, 1353, 1369, 1391, 1399, 1409, 1472, 1480, 1501, 1535, 1616, 1703, 1776, 2299, 3056, 3062, 3067, 3074, 3098, 3118, 3128, 3159, 3588, 3720, 3856
Zero-point energy: 125.3 kcal/mol
Entropy at 298.15 K (vibrations below 60 cm^-1 counted as 60): 524.1 J/(mol K)
Rotational constants (GHz): 0.894, 0.404, 0.357

## N#CC[C@H]1CCN(/C=N/O)[C@@]1(Cl)C(N)=O, C8H11ClN4O2

Vibrational wavenumbers, cm⁻¹: 41, 49, 63, 77, 103, 124, 137, 173, 189, 224, 242, 263, 303, 323, 349, 359, 369, 389, 419, 456, 463, 506, 546, 617, 653, 694, 711, 791, 819, 836, 912, 938, 947, 967, 974, 1016, 1025, 1069, 1112, 1120, 1133, 1210, 1243, 1252, 1271, 1290, 1301, 1340, 1348, 1361, 1383, 1384, 1412, 1472, 1476, 1506, 1538, 1619, 1700, 1772, 2299, 3059, 3068, 3087, 3099, 3110, 3124, 3140, 3184, 3586, 3717, 3854
Zero-point energy: 125.4 kcal/mol
Entropy at 298.15 K (vibrations below 60 cm^-1 counted as 60): 524.2 J/(mol K)
Rotational constants (GHz): 0.697, 0.398, 0.347

## N#CC[C@H]1CCN(/C=N\O)[C@@]1(Cl)C(N)=O, C8H11ClN4O2

Vibrational wavenumbers, cm⁻¹: 43, 44, 60, 84, 105, 119, 139, 161, 193, 231, 236, 287, 300, 353, 364, 369, 383, 396, 451, 475, 516, 554, 571, 625, 650, 704, 741, 793, 827, 850, 885, 910, 939, 951, 969, 980, 1016, 1070, 1112, 1118, 1131, 1208, 1240, 1254, 1259, 1290, 1318, 1346, 1352, 1372, 1382, 1384, 1395, 1424, 1472, 1506, 1536, 1619, 1727, 1776, 2298, 3068, 3081, 3088, 3110, 3124, 3126, 3144, 3207, 3587, 3718, 3850
Zero-point energy: 125.8 kcal/mol
Entropy at 298.15 K (vibrations below 60 cm^-1 counted as 60): 520.0 J/(mol K)
Rotational constants (GHz): 0.629, 0.463, 0.372

## O=C(/C=C/[C@H](O)OC(F)(F)F)c1ccco1, C9H7F3O4

Vibrational wavenumbers, cm⁻¹: 18, 28, 43, 52, 82, 124, 139, 164, 198, 200, 244, 322, 355, 396, 425, 468, 526, 539, 547, 602, 619, 630, 663, 703, 738, 772, 824, 852, 870, 899, 907, 916, 944, 986, 1020, 1030, 1060, 1084, 1116, 1136, 1187, 1207, 1250, 1261, 1279, 1290, 1308, 1318, 1344, 1424, 1425, 1442, 1512, 1617, 1690, 1730, 3100, 3182, 3224, 3265, 3278, 3291, 3809
Zero-point energy: 98.2 kcal/mol
Entropy at 298.15 K (vibrations below 60 cm^-1 counted as 60): 513.3 J/(mol K)
Rotational constants (GHz): 1.026, 0.227, 0.196

## O=C(O)C[C@H]1CCC=C1CF, C8H11FO2

Vibrational wavenumbers, cm⁻¹: 56, 81, 108, 123, 163, 180, 277, 304, 332, 347, 448, 520, 557, 622, 651, 660, 724, 797, 831, 877, 900, 931, 946, 996, 1015, 1026, 1052, 1079, 1121, 1153, 1186, 1216, 1226, 1256, 1265, 1278, 1309, 1328, 1348, 1354, 1396, 1411, 1433, 1463, 1489, 1505, 1507, 1696, 1811, 3024, 3030, 3042, 3045, 3069, 3088, 3105, 3109, 3128, 3188, 3774
Zero-point energy: 114.3 kcal/mol
Entropy at 298.15 K (vibrations below 60 cm^-1 counted as 60): 424.3 J/(mol K)
Rotational constants (GHz): 1.834, 0.813, 0.648